**Geometry, calculated (isolated molecules, Å, at the energy minimum)**

CN(CC(C)(C)C)C(=O)CBr, C8H16BrNO

Rotational constants (GHz): 1.399, 0.405, 0.393

27
C8H16BrNO
C -2.031 -0.245 0.860
N -0.918 0.580 0.418
C -0.386 0.366 -0.922
C 0.815 -0.587 -0.998
C 1.219 -0.673 -2.469
C 0.447 -1.979 -0.491
C 1.981 -0.044 -0.177
C -0.523 1.690 1.094
O 0.295 2.486 0.661
C -1.139 1.925 2.458
Br -0.304 0.764 3.779
H -2.992 0.241 0.679
H -1.943 -0.491 1.916
H -2.012 -1.177 0.304
H -1.198 -0.027 -1.540
H -0.093 1.337 -1.318
H 0.401 -1.058 -3.081
H 1.500 0.308 -2.853
H 2.072 -1.341 -2.590
H 0.188 -1.959 0.568
H 1.296 -2.654 -0.610
H -0.393 -2.399 -1.049
H 2.274 0.948 -0.518
H 2.839 -0.713 -0.265
H 1.718 0.031 0.878
H -2.205 1.731 2.507
H -0.910 2.940 2.758

C#C[C@H]1OCOO1, C4H4O3

Rotational constants (GHz): 7.578, 2.008, 1.723

11
C4H4O3
C -1.830 -0.966 -1.849
C -1.132 -0.741 -0.895
C -0.302 -0.508 0.280
O 1.064 -0.325 -0.047
C 1.438 0.857 0.630
O 0.481 1.017 1.647
O -0.713 0.713 0.877
H -2.441 -1.155 -2.697
H -0.388 -1.323 1.001
H 1.418 1.704 -0.056
H 2.404 0.729 1.110

CO/C(CS)=N/COC(F)(F)F, C5H8F3NO2S

Rotational constants (GHz): 1.135, 0.530, 0.430

20
C5H8F3NO2S
C 2.537 1.373 -0.777
O 1.201 1.488 -1.272
C 0.368 0.498 -0.947
C -1.016 0.792 -1.447
S -1.872 2.032 -0.434
N 0.787 -0.512 -0.294
C -0.137 -1.561 0.016
O -1.260 -1.111 0.813
C -1.107 -1.236 2.139
F 0.007 -0.662 2.592
F -2.144 -0.661 2.727
F -1.065 -2.516 2.526
H 3.038 2.279 -1.096
H 3.022 0.493 -1.193
H 2.528 1.292 0.307
H -1.621 -0.106 -1.509
H -0.936 1.237 -2.437
H -2.123 1.216 0.595
H -0.593 -1.995 -0.872
H 0.385 -2.340 0.564